Calculated tautomeric equilibria (gas phase, 298.15 K, ±3 kJ/mol)

tautomer A: tautomer B, ΔH (A to B) (kJ/mol), ΔG (A to B) (kJ/mol)
- NC(=O)c1cccc(S(=O)(=O)NCC(F)(F)F)c1: N=C(O)c1cccc(S(=O)(=O)NCC(F)(F)F)c1, 49.8, 51.4
- NC(=O)c1cccc(S(=O)(=O)NCC2CC2)c1: N=C(O)c1cccc(S(=O)(=O)NCC2CC2)c1, 50.1, 51.2
- NC(=O)c1cccc(S(=O)(=O)NCC=O)c1: NC(=O)c1cccc(S(=O)(=O)NC=CO)c1, 13.5, 16.8
- NC(=O)c1cccc(S(=O)(=O)NCC=O)c1: N=C(O)c1cccc(S(=O)(=O)NC=CO)c1, 73.0, 73.9
- NC(=O)c1cccc(S(=O)(=O)NCC=O)c1: N=C(O)c1cccc(S(=O)(=O)NCC=O)c1, 49.1, 51.3
- NC(=O)c1cccc(S(=O)(=O)NCF)c1: N=C(O)c1cccc(S(=O)(=O)NCF)c1, 52.8, 53.3
- NC(=O)c1cccc(S(=O)(=O)NCS)c1: N=C(O)c1cccc(S(=O)(=O)NCS)c1, 49.8, 51.0
- NCCNS(=O)(=O)c1cccc(C(N)=O)c1: N=C(O)c1cccc(S(=O)(=O)NCCN)c1, 54.2, 51.8